**Reaction thermochemistry (calculated, isolated molecules, 298.15 K, ±0.6 kcal/mol)**

reaction: type, ΔH (kcal/mol)
C=CCC(=O)N(CO)CCl + hydrogen chloride (Cl) = C=CCC(=O)N(C)CO + chlorine (ClCl): reverse of the chlorination of a saturated carbon, 30.7
C=CCC(=O)N(C)C=O + hydrogen ([H][H]) = C=CCC(=O)N(C)CO: reverse of the loss of hydrogen from the alcohol, -8.3
CC(Br)CC(=O)N(C)CO = C=CCC(=O)N(C)CO + hydrogen bromide (Br): reverse of the addition of hydrogen bromide to the C=C bond, 20.4
propene (C=CC) + CC(=O)N(C)CO = C=CCC(=O)N(C)CO + methane (C): reverse of the exchange of groups with methane, -1.3
ethylene (C=C) + CCC(=O)N(C)CO = C=CCC(=O)N(C)CO + methane (C): reverse of the exchange of groups with methane, -4.0
CN(CO)C(=O)CCCCl = C=CCC(=O)N(C)CO + hydrogen chloride (Cl): reverse of the addition of hydrogen chloride to the C=C bond, 17.0
CN(CO)C(=O)CC1CC=CCC1 = C=CCC(=O)N(C)CO + 1,3-butadiene (C=CC=C): reverse of the Diels-Alder reaction with 1,3-butadiene, 40.6
C=CCC(=O)O + CNCO = C=CCC(=O)N(C)CO + water (O): reverse of the hydrolysis of the C(=O)-N bond, -5.9
CSC1(Cl)CCC(C#N)C1 + hydrogen chloride (Cl) = CSC1CCC(C#N)C1 + chlorine (ClCl): reverse of the chlorination of a saturated carbon, 31.3
CS(=O)C1CCC(C#N)C1 + water (O) = CSC1CCC(C#N)C1 + hydrogen peroxide (OO): reverse of the oxidation of the sulfur atom with hydrogen peroxide, 54.2
CSC1CCC(C(N)=O)C1 = CSC1CCC(C#N)C1 + water (O): reverse of the addition of water to the C≡N bond, 18.2
hydrogen cyanide (C#N) + CSC1CCC(C)C1 = CSC1CCC(C#N)C1 + methane (C): reverse of the exchange of groups with methane, -9.6
CSC1CCC(Cl)(C#N)C1 + hydrogen chloride (Cl) = CSC1CCC(C#N)C1 + chlorine (ClCl): reverse of the chlorination of a saturated carbon, 26.8
C=NOC(C)=O + CCOC = C=NOC(=O)CCOC + methane (C): reverse of the exchange of groups with methane, -1.8
CNOC(=O)CCOC = C=NOC(=O)CCOC + hydrogen ([H][H]): reverse of the hydrogenation of the C=N bond, 22.5
C=NOC(=O)C(Cl)COC + hydrogen chloride (Cl) = C=NOC(=O)CCOC + chlorine (ClCl): reverse of the chlorination of a saturated carbon, 25.5
C=NOC=O + CCCOC = C=NOC(=O)CCOC + methane (C): reverse of the exchange of groups with methane, -7.6
C=NOC(=O)CCOCCl + hydrogen chloride (Cl) = C=NOC(=O)CCOC + chlorine (ClCl): reverse of the chlorination of a saturated carbon, 32.0
O=C(CCCO)OCCBr = C=COC(=O)CCCO + hydrogen bromide (Br): reverse of the addition of hydrogen bromide to the C=C bond, 15.7
O=C(CCCO)OC(Br)CBr = C=COC(=O)CCCO + bromine (BrBr): reverse of the addition of bromine to the C=C bond, 27.9
vinyl alcohol (C=CO) + O=C(O)CCCO = C=COC(=O)CCCO + water (O): reverse of the hydrolysis of the C(=O)-O bond, 0.1
C=COC(=O)CC(Cl)CO + hydrogen chloride (Cl) = C=COC(=O)CCCO + chlorine (ClCl): reverse of the chlorination of a saturated carbon, 29.2
CC(O)OC(=O)CCCO = C=COC(=O)CCCO + water (O): reverse of the addition of water to the C=C bond, 20.4
C=COC(=O)CCC + methanol (CO) = C=COC(=O)CCCO + methane (C): reverse of the exchange of groups with methane, -6.5
CC(Br)OC(=O)CCCO = C=COC(=O)CCCO + hydrogen bromide (Br): reverse of the addition of hydrogen bromide to the C=C bond, 17.8
O=C(CCCO)OC1CC=CCC1 = C=COC(=O)CCCO + 1,3-butadiene (C=CC=C): reverse of the Diels-Alder reaction with 1,3-butadiene, 41.6
ethane (CC) + CN(C=O)CS = CC(=O)N(C)CS + methane (C): reverse of the exchange of groups with methane, -7.1
acetic acid (CC(=O)O) + CNCS = CC(=O)N(C)CS + water (O): reverse of the hydrolysis of the C(=O)-N bond, -5.2
CN(CS)C(=O)CCl + hydrogen chloride (Cl) = CC(=O)N(C)CS + chlorine (ClCl): reverse of the chlorination of a saturated carbon, 24.3
CC(=O)N(C)C(S)Cl + hydrogen chloride (Cl) = CC(=O)N(C)CS + chlorine (ClCl): reverse of the chlorination of a saturated carbon, 26.6
NC(=O)CSCCO = N#CCSCCO + water (O): reverse of the addition of water to the C≡N bond, 21.0
N#CCSCC=O + hydrogen ([H][H]) = N#CCSCCO: reverse of the loss of hydrogen from the alcohol, -18.7
ethanol (CCO) + CSCC#N = N#CCSCCO + methane (C): reverse of the exchange of groups with methane, -4.2
C=CSCC#N + water (O) = N#CCSCCO: reverse of the loss of water, -10.2
N#CCS(=O)CCO + water (O) = N#CCSCCO + hydrogen peroxide (OO): reverse of the oxidation of the sulfur atom with hydrogen peroxide, 51.2
N#CC(Cl)SCCO + hydrogen chloride (Cl) = N#CCSCCO + chlorine (ClCl): reverse of the chlorination of a saturated carbon, 22.7
N#CCSCC(O)Cl + hydrogen chloride (Cl) = N#CCSCCO + chlorine (ClCl): reverse of the chlorination of a saturated carbon, 33.3
hydrogen cyanide (C#N) + CCSCCO = N#CCSCCO + methane (C): reverse of the exchange of groups with methane, -7.0
NC1C(=O)NC1C(F)Cl + hydrogen chloride (Cl) = NC1C(=O)NC1CF + chlorine (ClCl): reverse of the chlorination of a saturated carbon, 30.9
CC1NC(=O)C1N + fluoromethane (CF) = NC1C(=O)NC1CF + methane (C): reverse of the exchange of groups with methane, -4.8
NC1(Cl)C(=O)NC1CF + hydrogen chloride (Cl) = NC1C(=O)NC1CF + chlorine (ClCl): reverse of the chlorination of a saturated carbon, 31.6
acetylene (C#C) + CC=CC=CS = C#CC=CC=CS + methane (C): reverse of the exchange of groups with methane, -9.3
C#CC=CCC(S)Br = C#CC=CC=CS + hydrogen bromide (Br): reverse of the addition of hydrogen bromide to the C=C bond, 9.8
C#CCCC=CS = C#CC=CC=CS + hydrogen ([H][H]): reverse of the hydrogenation of the C=C bond, 21.3
C=CC=CC=CS = C#CC=CC=CS + hydrogen ([H][H]): reverse of the hydrogenation of the C#C bond to C=C, 42.1
C#CC(Br)C(Br)C=CS = C#CC=CC=CS + bromine (BrBr): reverse of the addition of bromine to the C=C bond, 17.3
C#CC=CCC(O)S = C#CC=CC=CS + water (O): reverse of the addition of water to the C=C bond, 6.0
C#CC=CC1CC=CCC1S = C#CC=CC=CS + 1,3-butadiene (C=CC=C): reverse of the Diels-Alder reaction with 1,3-butadiene, 34.4
C#CCC(O)C=CS = C#CC=CC=CS + water (O): reverse of the addition of water to the C=C bond, 3.3